# Computed isomers (gas phase, 298.15 K)

## C9H16N2OS (±0.2 kcal/mol)

| isomer | enthalpy above the lowest of these (kcal/mol) |
| --- | --- |
| C=CN(C)C[C@@H]1CO[C@@H]2N[C@H]2SC1 | 16.0 |
| C=CN(C)C[C@@H]1CO[C@H]2N[C@@H]2SC1 | 15.1 |
| C=CN(C)C[C@@H]1CO[C@H]2N[C@H]2SC1 | 0.2 |
| C=CN(C)C[C@@H]1CO[C@@H]2N[C@@H]2SC1 | 0.0 |

## C16H24N2O4 (±0.3 kcal/mol)

| isomer | enthalpy above the lowest of these (kcal/mol) |
| --- | --- |
| COC(=O)[C@@H](O[C@@H]1CCC[C@@H]([C@@H](C)OC)C1)c1ccncn1 | 2.3 |
| COC(=O)[C@@H](O[C@@H]1CCC[C@@H]([C@H](C)OC)C1)c1ccncn1 | 1.6 |
| COC(=O)[C@@H](O[C@@H]1CCC[C@H]([C@H](C)OC)C1)c1ccncn1 | 0.3 |
| COC(=O)[C@@H](O[C@@H]1CCC[C@H]([C@@H](C)OC)C1)c1ccncn1 | 0.0 |

## C10H11NO3 (±0.2 kcal/mol)

| isomer | enthalpy above the lowest of these (kcal/mol) |
| --- | --- |
| C=C(CO/C=C/c1ccco1)C(N)=O | 1.2 |
| C=C(CO/C=C\c1ccco1)C(N)=O | 0.0 |

## C12H20ClN3O7S (±0.3 kcal/mol)

| isomer | enthalpy above the lowest of these (kcal/mol) |
| --- | --- |
| C=C(OC)[C@@]1([N+](=O)[O-])[C@H](Cl)C[C@]([C@@H](C)O)(S(N)(=O)=O)[C@@H]1NC(C)=O | 6.9 |
| C=C(OC)[C@@]1([N+](=O)[O-])[C@@H](NC(C)=O)[C@]([C@H](C)O)(S(N)(=O)=O)C[C@@H]1Cl | 4.6 |
| C=C(OC)[C@@]1([N+](=O)[O-])[C@@H](Cl)C[C@@]([C@H](C)O)(S(N)(=O)=O)[C@H]1NC(C)=O | 3.4 |
| C=C(OC)[C@@]1([N+](=O)[O-])[C@@H](NC(C)=O)[C@@]([C@H](C)O)(S(N)(=O)=O)C[C@@H]1Cl | 0.0 |

## C16H19BrN2O2 (±0.9 kcal/mol)

| isomer | enthalpy above the lowest of these (kcal/mol) |
| --- | --- |
| C#C[C@@](C)(c1cccc2c1CCO2)[C@@H](Br)N(C)C/C=N/O | 103.4 |
| O=C(O)c1ccccc1/C=N/[C@@]12NCCC[C@@H]1CC[C@@H]2Br | 0.0 |

## C15H27N5O2 (±0.3 kcal/mol)

| isomer | enthalpy above the lowest of these (kcal/mol) |
| --- | --- |
| CC(=O)CC(C)(C)[C@@H]1CC[C@@H]1N(C)c1[nH]nc(N(C)N)c1O | 6.0 |
| CC(=O)CC(C)(C)[C@@H]1CC[C@H]1N(C)c1[nH]nc(N(C)N)c1O | 0.0 |

## C7H15OP (±0.19 kcal/mol)

| isomer | enthalpy above the lowest of these (kcal/mol) |
| --- | --- |
| CP(C)[C@@H]1CC[C@H](O)C1 | 0.2 |
| CP(C)[C@@H]1CC[C@@H](O)C1 | 0.0 |

## C10H10F3N3O3S (±0.3 kcal/mol)

| isomer | enthalpy above the lowest of these (kcal/mol) |
| --- | --- |
| O=C[C@@H]1C[C@H](C(F)(F)F)C[C@@H]1S(=O)(=O)c1nccnn1 | 3.1 |
| O=C[C@@H]1C[C@@H](C(F)(F)F)C[C@@H]1S(=O)(=O)c1nccnn1 | 1.9 |
| O=C[C@@H]1C[C@H](C(F)(F)F)C[C@H]1S(=O)(=O)c1nccnn1 | 0.1 |
| O=C[C@@H]1C[C@@H](C(F)(F)F)C[C@H]1S(=O)(=O)c1nccnn1 | 0.0 |